## Calculated electron affinities of radicals (gas phase, 298.15 K, ±0.03 eV)

radical: anion; electron affinity (eV)
CC(=O)CCC(C)(C)[N]C(C)Cc1conn1: CC(=O)CCC(C)(C)[N-]C(C)Cc1conn1; 1.737
CC(=O)[CH]CC(C)(C)NC(C)Cc1conn1: CC(=O)[CH-]CC(C)(C)NC(C)Cc1conn1; 2.260
[CH2]C(=O)CCC(C)(C)NC(C)Cc1conn1: [CH2-]C(=O)CCC(C)(C)NC(C)Cc1conn1; 2.759